Electron affinities of radicals, calculated (gas phase, 298.15 K, ±3 kJ/mol)

radical: anion | electron affinity (kJ/mol)
[NH]CN1CCOC(Cc2ccccc2)C1: [NH-]CN1CCOC(Cc2ccccc2)C1 | 127